**Reaction thermochemistry (computed, isolated molecules, 298.15 K, from a machine-learned potential, ±4 kJ/mol)**

| reaction | heat of reaction (kJ/mol) | ΔG (kJ/mol) | log10 K |
| --- | --- | --- | --- |
| O=C(O)c1cccc(S(=O)(=O)NCOCCl)c1 + Cl = COCNS(=O)(=O)c1cccc(C(=O)O)c1 + ClCl | 131 | 128 | -22.4 |